Conformers of CS[C@@H]1CC[C@@H](O)[C@H](P(C)C)C1 (computed, isolated molecules, atoms numbered as in the SMILES, hydrogens last, machine-learned potential, ±0.4 kJ/mol)

| conformer | shape | energy above the lowest (kJ/mol) |
| --- | --- | --- |
| 1 | C1-S2-C3-C4 -65°; C5-C6-O7-H22 170°; C6-C8-P9-C10 -89°; S2 on C3 equatorial; O7 on C6 equatorial; P9 on C8 equatorial | 0.00 |
| 2 | C1-S2-C3-C4 -169°; C5-C6-O7-H22 170°; C6-C8-P9-C10 167°; S2 on C3 equatorial; O7 on C6 equatorial; P9 on C8 equatorial | 0.03 |
| 3 | C1-S2-C3-C4 -169°; C5-C6-O7-H22 -160°; C6-C8-P9-C10 -164°; S2 on C3 equatorial; O7 on C6 equatorial; P9 on C8 equatorial | 6.03 |
| 4 | C1-S2-C3-C4 -67°; C5-C6-O7-H22 -161°; C6-C8-P9-C10 96°; S2 on C3 equatorial; O7 on C6 equatorial; P9 on C8 equatorial | 6.25 |
| 5 | C1-S2-C3-C4 63°; C5-C6-O7-H22 -161°; C6-C8-P9-C10 96°; S2 on C3 equatorial; O7 on C6 equatorial; P9 on C8 equatorial | 8.29 |